Calculated vibrations (gas phase, harmonic)

CC(=O)OCC(=O)OC(=O)CCCO, C8H12O6

Frequencies (harmonic, cm-1): 19, 30, 43, 65, 78, 89, 106, 126, 155, 207, 214, 285, 305, 323, 328, 425, 462, 481, 511, 568, 583, 603, 657, 668, 771, 784, 849, 863, 883, 946, 976, 1013, 1049, 1056, 1073, 1089, 1105, 1126, 1131, 1195, 1210, 1249, 1277, 1307, 1315, 1349, 1393, 1408, 1417, 1422, 1425, 1471, 1481, 1488, 1490, 1499, 1517, 1806, 1828, 1844, 3040, 3060, 3068, 3069, 3092, 3101, 3116, 3138, 3147, 3152, 3186, 3810
Zero-point energy: 129.3 kcal/mol
Entropy at 298.15 K (vibrations below 60 cm^-1 counted as 60): 522.5 J/(mol K)
Rotational constants (GHz): 1.581, 0.322, 0.293

CC(=O)OCC(=O)OC(=O)C[N+](=O)[O-], C6H7NO7

Frequencies (harmonic, cm-1): 23, 37, 47, 60, 75, 86, 98, 144, 151, 197, 237, 278, 361, 380, 463, 477, 532, 573, 598, 609, 647, 658, 724, 787, 867, 872, 965, 977, 1010, 1017, 1052, 1076, 1101, 1134, 1227, 1237, 1296, 1307, 1379, 1392, 1408, 1418, 1456, 1476, 1480, 1486, 1628, 1795, 1835, 1871, 3069, 3094, 3114, 3145, 3156, 3188, 3196
Zero-point energy: 91.4 kcal/mol
Entropy at 298.15 K (vibrations below 60 cm^-1 counted as 60): 509.5 J/(mol K)
Rotational constants (GHz): 1.134, 0.448, 0.385

CC(=O)OCC(=O)OC(=O)C[SiH3], C6H10O5Si

Frequencies (harmonic, cm-1): 21, 27, 58, 78, 88, 94, 116, 153, 198, 207, 293, 312, 331, 422, 461, 537, 567, 600, 603, 611, 644, 662, 758, 803, 826, 862, 882, 937, 961, 967, 986, 1012, 1057, 1073, 1083, 1130, 1178, 1196, 1244, 1278, 1307, 1408, 1423, 1468, 1469, 1481, 1488, 1808, 1824, 1852, 2250, 2281, 2292, 3068, 3083, 3092, 3146, 3150, 3152, 3186
Zero-point energy: 99.4 kcal/mol
Entropy at 298.15 K (vibrations below 60 cm^-1 counted as 60): 496.4 J/(mol K)
Rotational constants (GHz): 1.460, 0.454, 0.389

CC(=O)OCC(=O)OC(=O)Cc1ccc(C)cc1, C13H14O5

Frequencies (harmonic, cm-1): 6, 24, 50, 55, 75, 77, 81, 92, 112, 133, 161, 181, 233, 282, 307, 317, 356, 383, 403, 413, 456, 488, 515, 521, 604, 620, 641, 650, 707, 712, 728, 789, 797, 828, 856, 864, 873, 942, 956, 971, 989, 1009, 1012, 1042, 1060, 1065, 1075, 1100, 1129, 1150, 1186, 1206, 1225, 1244, 1273, 1278, 1311, 1328, 1334, 1353, 1391, 1413, 1419, 1445, 1465, 1478, 1479, 1480, 1495, 1503, 1555, 1624, 1664, 1806, 1817, 1867, 3040, 3064, 3071, 3101, 3106, 3128, 3141, 3142, 3169, 3170, 3173, 3181, 3186, 3192
Zero-point energy: 157.8 kcal/mol
Entropy at 298.15 K (vibrations below 60 cm^-1 counted as 60): 575.9 J/(mol K)
Rotational constants (GHz): 0.723, 0.315, 0.265

CC(C)(C)CC(=O)OC(=O)CC(C)(C)C, C12H22O3

Frequencies (harmonic, cm-1): 11, 26, 42, 64, 66, 102, 169, 172, 192, 231, 233, 242, 272, 278, 285, 296, 304, 313, 319, 369, 386, 393, 396, 423, 433, 435, 454, 558, 626, 687, 758, 777, 809, 848, 918, 929, 933, 945, 951, 955, 956, 958, 964, 966, 969, 1051, 1057, 1067, 1072, 1105, 1141, 1211, 1236, 1246, 1261, 1277, 1278, 1321, 1323, 1348, 1358, 1405, 1405, 1410, 1411, 1436, 1436, 1479, 1480, 1487, 1487, 1490, 1491, 1492, 1495, 1513, 1514, 1515, 1516, 1522, 1525, 1795, 1864, 3024, 3026, 3026, 3030, 3033, 3034, 3060, 3061, 3101, 3103, 3103, 3104, 3105, 3105, 3107, 3109, 3110, 3114, 3121, 3122, 3123, 3123
Zero-point energy: 204.1 kcal/mol
Entropy at 298.15 K (vibrations below 60 cm^-1 counted as 60): 561.9 J/(mol K)
Rotational constants (GHz): 1.091, 0.317, 0.290

CC(C)(C)CC(=O)OC(=O)CCc1ccccc1, C15H20O3

Frequencies (harmonic, cm-1): 35, 43, 46, 55, 69, 74, 90, 113, 174, 181, 205, 234, 259, 283, 293, 310, 320, 358, 367, 390, 405, 412, 432, 448, 493, 538, 562, 627, 631, 702, 712, 736, 766, 782, 796, 851, 863, 894, 924, 931, 943, 954, 957, 959, 967, 990, 991, 1008, 1019, 1037, 1050, 1057, 1068, 1100, 1110, 1145, 1172, 1197, 1202, 1225, 1233, 1245, 1260, 1276, 1322, 1333, 1351, 1358, 1369, 1380, 1404, 1410, 1435, 1479, 1484, 1486, 1488, 1490, 1490, 1496, 1512, 1513, 1520, 1534, 1632, 1654, 1797, 1870, 3024, 3027, 3031, 3055, 3061, 3071, 3100, 3101, 3102, 3105, 3108, 3115, 3121, 3124, 3135, 3167, 3177, 3185, 3195, 3205
Zero-point energy: 202.4 kcal/mol
Entropy at 298.15 K (vibrations below 60 cm^-1 counted as 60): 577.2 J/(mol K)
Rotational constants (GHz): 0.533, 0.378, 0.278